Calculated conformers (isolated molecules, atoms numbered as in the SMILES, hydrogens last, ±0.4 kJ/mol)

C1C[C@@H]2NCN[C@H]3CCS[C@@]23C1

conformer: shape; relative energy (kJ/mol)
1: differs in other angles; 0.00
2: differs in other angles; 5.40
3: differs in other angles; 9.65

C1C[C@@H]2NCN[C@H]3CCS[C@]23C1

1: differs in other angles; 0.00
2: differs in other angles; 6.03
3: differs in other angles; 16.55

C1C[C@@H]2NCN[C@@H]3COCC[C@]23C1

conformer: shape | relative energy (kJ/mol)
1: C2 on C3 equatorial; C8 on C7 equatorial; C11 on C12 axial; C13 on C12 equatorial; N6 on C7 axial; C13 on C12 axial; C3 on C12 equatorial | 0.00
2: C2 on C3 equatorial; C8 on C7 equatorial; C11 on C12 axial; C13 on C12 equatorial; N6 on C7 axial; C13 on C12 axial; C3 on C12 equatorial | 19.78
3: differs in other angles | 26.42

C1C[C@@H]2NCN[C@H]3COCC[C@@]23C1

conformer: shape; relative energy (kJ/mol)
1: differs in other angles; 0.00
2: differs in other angles; 8.68
3: differs in other angles; 12.07
4: differs in other angles; 25.07

C1C[C@@H]2NCO[C@H]2C1

1: differs in other angles; 0.00
2: differs in other angles; 4.57

C1C[C@@H]2NCO[C@@H]2CO1

conformer: shape | relative energy (kJ/mol)
1: N4 on C3 axial; O6 on C7 equatorial | 0.00
2: N4 on C3 equatorial; O6 on C7 axial | 7.55
3: differs in other angles | 11.95
4: differs in other angles | 26.46